Computed positions (Å), a relaxed molecule. Atoms in the order of the SMILES, hydrogens last

**C[S@](=O)C[C@H](Cl)CC#N**

{"atoms": ["C", "S", "O", "C", "C", "Cl", "C", "C", "N", "H", "H", "H", "H", "H", "H", "H", "H"],
 "positions": [[1.086, -2.095, -1.37], [-0.305, -1.06, -0.918], [-0.801, -0.406, -2.155], [0.678, 0.199, -0.059], [-0.188, 1.419, 0.186], [0.817, 2.677, 0.964], [-1.423, 1.143, 1.042], [-1.091, 0.456, 2.29], [-0.8, -0.112, 3.253], [1.583, -2.442, -0.467], [1.76, -1.516, -1.998], [0.686, -2.939, -1.926], [1.041, -0.223, 0.878], [1.516, 0.465, -0.703], [-0.516, 1.83, -0.764], [-1.925, 2.081, 1.271], [-2.116, 0.52, 0.476]]}

Bonds of each atom but hydrogen, with their lengths:
C1: S2 1.792, H10 1.088, H11 1.088, H12 1.087
S2: C1 1.792, O3 1.485, C4 1.814
O3: S2 1.485
C4: S2 1.814, C5 1.516, H13 1.090, H14 1.090
C5: C4 1.516, Cl6 1.788, C7 1.528, H15 1.086
Cl6: C5 1.788
C7: C5 1.528, C8 1.463, H16 1.088, H17 1.090
C8: C7 1.463, N9 1.155
N9: C8 1.155

Double bond: S2=O3
Triple bond: C8#N9

C5 [C@H]: H15, Cl6, C7 anticlockwise seen from C4